Bond dissociation enthalpy by substituent (computed, gas phase, 298.15 K, ±0.5 kcal/mol)

| substituent | molecule | product | bond dissociation enthalpy (kcal/mol) |
| --- | --- | --- | --- |
| H | CPc1ccc(C#N)cc1 | C[P]c1ccc(C#N)cc1 + [H] | 76.2 |
| bromo | N#Cc1ccc(PCBr)cc1 | N#Cc1ccc([P]CBr)cc1 + [H] | 77.4 |
| propynyl | CC#CCPc1ccc(C#N)cc1 | CC#CC[P]c1ccc(C#N)cc1 + [H] | 77.8 |
| hydroxymethyl | N#Cc1ccc(PCCO)cc1 | N#Cc1ccc([P]CCO)cc1 + [H] | 77.9 |
| cyanomethyl | N#CCCPc1ccc(C#N)cc1 | N#CCC[P]c1ccc(C#N)cc1 + [H] | 78.2 |
| propargyl | C#CCCPc1ccc(C#N)cc1 | C#CCC[P]c1ccc(C#N)cc1 + [H] | 78.7 |

| substituent | molecule | product | bond dissociation enthalpy (kcal/mol) |
| --- | --- | --- | --- |
| carboxy | CSC(CN)CC(=O)O | CSC([CH]C(=O)O)CN + [H] | 92.2 |
| methoxycarbonyl | COC(=O)CC(CN)SC | COC(=O)[CH]C(CN)SC + [H] | 92.6 |
| mercapto | CSC(CN)CS | CSC([CH]S)CN + [H] | 93.0 |
| ethyl | CCCC(CN)SC | CC[CH]C(CN)SC + [H] | 97.3 |
| methylsulfonyl | CSC(CN)CS(C)(=O)=O | CSC([CH]S(C)(=O)=O)CN + [H] | 98.2 |
| H | CSC(C)CN | [CH2]C(CN)SC + [H] | 100.8 |

| substituent | molecule | product | bond dissociation enthalpy (kcal/mol) |
| --- | --- | --- | --- |
| hydroxymethyl | O=C(OCCO)c1cccc(Br)c1 | O=C(OCCO)c1[c]c(Br)ccc1 + [H] | 114.8 |
| tert-butyl | CC(C)(C)COC(=O)c1cccc(Br)c1 | CC(C)(C)COC(=O)c1[c]c(Br)ccc1 + [H] | 114.8 |
| methylthio | CSCOC(=O)c1cccc(Br)c1 | CSCOC(=O)c1[c]c(Br)ccc1 + [H] | 114.9 |
| ethyl | CCCOC(=O)c1cccc(Br)c1 | CCCOC(=O)c1[c]c(Br)ccc1 + [H] | 114.9 |
| dimethylamino | CN(C)COC(=O)c1cccc(Br)c1 | CN(C)COC(=O)c1[c]c(Br)ccc1 + [H] | 115.0 |
| cyclopropyl | O=C(OCC1CC1)c1cccc(Br)c1 | O=C(OCC1CC1)c1[c]c(Br)ccc1 + [H] | 115.0 |
| H | COC(=O)c1cccc(Br)c1 | COC(=O)c1[c]c(Br)ccc1 + [H] | 115.0 |
| bromo | O=C(OCBr)c1cccc(Br)c1 | O=C(OCBr)c1[c]c(Br)ccc1 + [H] | 115.0 |
| formyl | O=CCOC(=O)c1cccc(Br)c1 | O=CCOC(=O)c1[c]c(Br)ccc1 + [H] | 115.0 |
| carboxy | O=C(O)COC(=O)c1cccc(Br)c1 | O=C(O)COC(=O)c1[c]c(Br)ccc1 + [H] | 115.1 |
| mercapto | O=C(OCS)c1cccc(Br)c1 | O=C(OCS)c1[c]c(Br)ccc1 + [H] | 115.1 |
| methoxycarbonyl | COC(=O)COC(=O)c1cccc(Br)c1 | COC(=O)COC(=O)c1[c]c(Br)ccc1 + [H] | 115.1 |
| acetyl | CC(=O)COC(=O)c1cccc(Br)c1 | CC(=O)COC(=O)c1[c]c(Br)ccc1 + [H] | 115.1 |
| fluoro | O=C(OCF)c1cccc(Br)c1 | O=C(OCF)c1[c]c(Br)ccc1 + [H] | 115.1 |
| methoxy | COCOC(=O)c1cccc(Br)c1 | COCOC(=O)c1[c]c(Br)ccc1 + [H] | 115.2 |
| hydroxy | O=C(OCO)c1cccc(Br)c1 | O=C(OCO)c1[c]c(Br)ccc1 + [H] | 115.2 |
| cyano | N#CCOC(=O)c1cccc(Br)c1 | N#CCOC(=O)c1[c]c(Br)ccc1 + [H] | 115.2 |
| ethynyl | C#CCOC(=O)c1cccc(Br)c1 | C#CCOC(=O)c1[c]c(Br)ccc1 + [H] | 115.3 |
| acetamido | CC(=O)NCOC(=O)c1cccc(Br)c1 | CC(=O)NCOC(=O)c1[c]c(Br)ccc1 + [H] | 115.4 |
| chloro | O=C(OCCl)c1cccc(Br)c1 | O=C(OCCl)c1[c]c(Br)ccc1 + [H] | 116.7 |